Computed conformers (isolated molecules, atoms numbered as in the SMILES, hydrogens last, ±0.1 kcal/mol):

C[C@H](NS(=O)(=O)c1nnn[nH]1)c1ccccc1NOCCO

conformer: shape | relative energy (kcal/mol)
1: C1-C2-N3-S4 142°; C2-N3-S4-O5 -55°; N3-S4-C7-N8 -113°; C1-C2-C12-C13 -127°; C16-C17-N18-O19 -132°; hydrogen bond N3-H···O19 1.92 Å; hydrogen bond N11-H···O22 1.81 Å | 0.00
2: C1-C2-N3-S4 165°; C2-N3-S4-O5 -35°; N3-S4-C7-N8 66°; C1-C2-C12-C13 46°; C16-C17-N18-O19 42°; hydrogen bond N11-H···O19 1.94 Å; hydrogen bond N18-H···O5 2.04 Å | 0.45
3: C1-C2-N3-S4 -86°; C2-N3-S4-O5 172°; N3-S4-C7-N8 -68°; C1-C2-C12-C13 27°; C16-C17-N18-O19 137°; hydrogen bond N3-H···O19 2.16 Å; hydrogen bond N18-H···O22 2.04 Å; hydrogen bond O22-H···N9 2.16 Å | 1.82
4: C1-C2-N3-S4 -177°; C2-N3-S4-O5 -168°; N3-S4-C7-N8 65°; C1-C2-C12-C13 55°; C16-C17-N18-O19 11°; hydrogen bond N18-H···O6 2.15 Å | 4.01
5: C1-C2-N3-S4 -78°; C2-N3-S4-O5 26°; N3-S4-C7-N8 -58°; C1-C2-C12-C13 17°; C16-C17-N18-O19 4° | 5.37

CC(=O)/C=C/C=N/[SiH3]

1: C1-C2-C4-C5 -180°; C4-C5-C6-N7 -180° | 0.00
2: C1-C2-C4-C5 0°; C4-C5-C6-N7 180° | 0.79
3: C1-C2-C4-C5 -180°; C4-C5-C6-N7 2° | 1.43
4: C1-C2-C4-C5 0°; C4-C5-C6-N7 -3° | 3.46

17
CC(=O)/C=C/C=N/[SiH3] conformer 1, 0.00 kcal/mol
C 3.610 -0.400 -0.248
C 2.374 0.312 -0.725
O 2.409 1.172 -1.580
C 1.090 -0.099 -0.088
C -0.078 0.460 -0.433
C -1.336 0.054 0.188
N -2.448 0.580 -0.139
Si -3.953 0.104 0.591
H 3.506 -1.473 -0.414
H 4.482 -0.026 -0.774
H 3.730 -0.252 0.826
H 1.124 -0.873 0.671
H -0.113 1.233 -1.190
H -1.250 -0.733 0.952
H -4.838 -0.405 -0.469
H -3.750 -0.946 1.618
H -4.558 1.293 1.213

17
CC(=O)/C=C/C=N/[SiH3] conformer 2, 0.79 kcal/mol
C -0.392 3.127 -0.551
C -0.282 2.106 -1.652
O -0.334 2.423 -2.825
C -0.106 0.679 -1.295
C -0.028 0.210 -0.040
C 0.149 -1.213 0.240
N 0.226 -1.651 1.432
Si 0.440 -3.347 1.793
H 0.501 3.112 0.074
H -1.245 2.906 0.090
H -0.512 4.110 -0.994
H -0.039 0.006 -2.141
H -0.091 0.860 0.823
H 0.208 -1.854 -0.652
H 1.712 -3.830 1.217
H -0.676 -4.133 1.228
H 0.468 -3.510 3.252

17
CC(=O)/C=C/C=N/[SiH3] conformer 3, 1.43 kcal/mol
C -1.590 2.920 0.790
C -1.868 1.574 0.180
O -2.972 1.255 -0.214
C -0.706 0.646 0.084
C -0.838 -0.577 -0.445
C 0.285 -1.522 -0.557
N 1.450 -1.259 -0.117
Si 2.777 -2.371 -0.259
H -1.197 2.792 1.799
H -0.822 3.433 0.210
H -2.497 3.514 0.816
H 0.259 0.971 0.451
H -1.808 -0.887 -0.812
H 0.048 -2.474 -1.049
H 2.370 -3.616 -0.952
H 3.259 -2.691 1.095
H 3.849 -1.706 -1.020

17
CC(=O)/C=C/C=N/[SiH3] conformer 4, 3.46 kcal/mol
C -3.038 -1.057 -0.536
C -2.209 0.013 -1.198
O -2.647 0.674 -2.120
C -0.831 0.264 -0.715
C -0.253 -0.399 0.296
C 1.121 -0.113 0.750
N 1.862 0.749 0.180
Si 3.489 1.094 0.704
H -3.163 -0.844 0.525
H -4.010 -1.094 -1.017
H -2.550 -2.028 -0.623
H -0.283 1.041 -1.233
H -0.788 -1.177 0.827
H 1.450 -0.703 1.616
H 3.498 1.483 2.130
H 4.014 2.198 -0.110
H 4.338 -0.101 0.525